## Computed geometry and vibrations (isolated molecules, Å, at the energy minimum)

### CSCC#CCS(C)(=O)=O, C6H10O2S2

20
CSCC#CCS(C)(=O)=O
C 0.3933 2.4571 0.9253
H 0.2460 -0.1719 -2.9427
H 1.3261 2.9187 1.2448
C 0.7190 0.7495 -1.0853
C 0.8634 -2.1086 0.1666
H -2.4321 1.8138 1.4214
C 0.7903 -0.3596 -2.0165
H 1.8125 -0.6451 -2.2612
H -2.2785 0.3851 2.4567
C -1.7956 0.9691 1.6770
C 0.6091 1.5675 -0.2059
O -1.3633 -1.4579 -1.0001
S -0.0160 -1.8142 -1.3343
H -1.6352 0.3390 0.8047
S -0.2323 1.5431 2.3645
H 0.3965 -2.9873 0.6057
O 0.2417 -2.8910 -2.2431
H 1.9052 -2.3113 -0.0659
H 0.7566 -1.2470 0.8213
H -0.3068 3.2511 0.6671

Frequencies (harmonic, cm-1): 36, 46, 66, 102, 142, 187, 202, 223, 251, 279, 291, 345, 362, 373, 457, 489, 545, 695, 701, 748, 779, 797, 863, 902, 977, 987, 990, 1011, 1158, 1172, 1197, 1207, 1263, 1280, 1355, 1366, 1382, 1447, 1461, 1462, 1467, 1477, 1499, 2316, 3043, 3057, 3060, 3065, 3116, 3124, 3137, 3149, 3165, 3172
Zero-point energy: 4.181 eV
Entropy at 298.15 K (vibrations below 60 cm^-1 counted as 60): 462.4 J/(mol K)
Rotational constants (GHz): 1.938, 0.525, 0.477

### ClCC#CCCc1ccccc1, C11H11Cl

23
ClCC#CCCc1ccccc1
H 1.9393 0.8256 1.1384
H 1.1916 2.4177 1.0653
H -0.9128 0.2673 -3.9549
C -0.0125 0.9362 2.0436
C -0.5191 0.4872 -2.9726
H -1.4863 -3.3761 1.3128
C 0.9999 1.3491 0.9598
C -0.7956 1.7080 -2.3667
H 1.3798 -0.8989 -0.5305
C -0.5729 -3.1331 1.8467
H -0.5801 -3.6219 2.8157
H -0.4998 2.9419 -0.6372
H 0.4882 -1.3985 -2.7734
H -1.4018 2.4427 -2.8779
Cl 0.7708 -3.8756 0.9135
H -0.9569 1.4555 1.8722
C -0.3986 -1.6992 1.9688
C -0.2873 1.9873 -1.1033
C 0.7760 -0.1635 -1.0459
H 0.3546 1.2435 3.0236
C -0.2479 -0.5050 2.0395
C 0.5022 1.0565 -0.4281
C 0.2690 -0.4471 -2.3095

Frequencies (harmonic, cm-1): 14, 30, 42, 75, 119, 177, 208, 294, 333, 368, 405, 412, 495, 521, 588, 629, 711, 712, 745, 766, 776, 859, 912, 927, 945, 957, 987, 1005, 1019, 1028, 1050, 1103, 1168, 1174, 1190, 1200, 1204, 1233, 1244, 1296, 1330, 1351, 1368, 1377, 1482, 1487, 1489, 1495, 1534, 1633, 1654, 2320, 3044, 3050, 3088, 3096, 3103, 3152, 3163, 3177, 3185, 3195, 3206
Zero-point energy: 5.077 eV
Entropy at 298.15 K (vibrations below 60 cm^-1 counted as 60): 455.3 J/(mol K)
Rotational constants (GHz): 1.188, 0.477, 0.374

### FCC#CCS, C4H5FS

11
FCC#CCS
C 0.4093 -0.0506 0.2407
H -1.7306 2.3385 0.3019
C 1.4215 -1.0163 0.6369
H 2.2493 -1.0052 -0.0678
C -0.4318 0.7365 -0.1150
H 0.3402 -2.8105 -0.4638
S 0.7752 -2.7118 0.7961
H -2.3569 1.1470 -0.8548
C -1.4666 1.6780 -0.5220
H 1.8193 -0.7731 1.6205
F -1.0290 2.4675 -1.5727

Frequencies (harmonic, cm-1): 4, 93, 126, 209, 227, 342, 453, 521, 697, 798, 802, 1011, 1037, 1052, 1180, 1219, 1275, 1288, 1411, 1472, 1509, 2320, 2712, 3069, 3075, 3117, 3125
Zero-point energy: 2.117 eV
Entropy at 298.15 K (vibrations below 60 cm^-1 counted as 60): 362.4 J/(mol K)
Rotational constants (GHz): 11.925, 0.879, 0.854